**Computed enthalpies of isomers (gas phase, 298.15 K)**

C6H9NO (±0.8 kJ/mol):

isomer: enthalpy above the lowest of these (kJ/mol)
- C=C/C=C/CC(N)=O: 0.0
- C=C/C=C\CC(N)=O: 0.1

C9H15N3O3S (±3 kJ/mol):

- Cc1nccc(S(=O)(=O)NCCCCO)n1: 0.0
- CC[C@H](O)c1nc2c([nH]1)NC[C@H]2S(C)(=O)=O: 25.4
- CCOc1cnc(S(C)(=O)=O)c(N(C)C)n1: 62.8

C9H14O3 (±0.9 kJ/mol):

- C=C[C@H](CC(=O)O)C[C@H](O)C=C: 0.0
- C=C[C@H](CC(=O)O)C[C@@H](O)C=C: 3.6

C8H12BrFN2O (±2 kJ/mol):

- COCC[C@H](C)c1nc(Br)[nH]c1F: 0.0
- C=C[C@H]1[C@H](Br)C[C@@H](F)[C@H]2O[C@@]12NN: 133.0

C5H13NO3S (±1.9 kJ/mol):

- CS(=O)(=O)C[C@H](O)CCN: 0.0
- CS(=O)(=O)OCCCCN: 6.8
- CS(=O)(=O)C[C@H](N)CCO: 12.3
- C[C@H](OS(C)(=O)=O)N(C)C: 16.7
- CS(=O)(=O)C[C@H](CN)CO: 17.0
- CS(=O)(=O)[C@H](CO)CCN: 17.0
- C[S@](=O)C[C@@H](O)[C@H](O)CN: 43.0
- CN(C)[C@H](O)CS(C)(=O)=O: 43.8
- C[S@](=O)[C@@H](O)[C@@H](O)CCN: 45.1
- CO[C@](O)(CN)C[S@@](C)=O: 66.1
- CO[C@](O)(CCN)[S@](C)=O: 75.0
- COC(CN)(OC)[S@](C)=O: 149.8

C10H9BrO (±0.9 kJ/mol):

- C=C(Br)/C=C/Oc1ccccc1: 0.0
- C=C(Br)/C=C\Oc1ccccc1: 9.5

C7H11FO (±0.8 kJ/mol):

- C=C[C@H](CC)O/C=C\F: 0.0
- C=C[C@H](CC)O/C=C/F: 4.2

C6H11BrO4S (±2 kJ/mol):

- C[C@H](CBr)OC(=O)CS(C)(=O)=O: 0.0
- CC(=O)OCC[C@H](Br)S(C)(=O)=O: 7.4
- COC(=O)CC[C@H](Br)S(C)(=O)=O: 15.3